# Geometry, calculated (gas phase, Å, at the energy minimum)

21
C7H9NO4
C -0.72 -1.69 -1.24
H -2.30 0.91 -0.29
H 0.14 -2.32 -1.06
C 1.75 1.03 1.48
N -0.40 -0.09 1.87
O 2.55 0.33 0.66
H 1.64 -1.42 0.09
H -1.60 -2.17 -1.64
H -2.75 -0.11 -1.65
H 2.34 -0.45 -1.23
C 0.46 0.34 -0.42
C 1.78 -0.42 -0.30
C -1.94 0.47 -1.22
O 2.14 1.68 2.40
O -1.57 0.13 2.15
H -0.24 1.83 1.09
H 0.64 1.23 -1.04
C 0.30 0.90 1.00
O 0.23 -1.09 2.20
H -1.70 1.29 -1.90
C -0.73 -0.38 -0.97
SMILES: C=C(C)[C@@H]1COC(=O)[C@@H]1[N+](=O)[O-]

31
C15H14N2
C 2.14 -1.02 2.23
H 2.73 -2.18 -1.40
C 1.08 -1.09 1.34
H -0.91 3.34 -1.50
H -2.86 4.72 -1.20
C 1.27 -1.51 0.02
C 3.63 -1.79 0.50
N 4.50 -1.26 2.69
C 0.16 -1.56 -0.89
H -2.01 -2.02 -0.57
C -0.37 -1.72 -2.07
C -2.83 2.75 -0.72
H -3.74 -0.46 -0.11
C -1.54 2.50 -1.20
H 0.08 -0.81 1.66
C -3.61 1.67 -0.33
H 4.62 -2.06 0.17
H -0.27 -1.91 -3.12
C 2.56 -1.86 -0.38
C -3.11 0.37 -0.42
H 5.29 -1.85 2.48
H -0.05 1.04 -1.66
H 1.97 -0.69 3.25
H -4.61 1.84 0.06
N -3.30 4.06 -0.57
C 3.42 -1.38 1.82
H -4.30 4.14 -0.61
C -1.05 1.21 -1.29
H 4.26 -1.30 3.67
C -1.32 -1.28 -0.98
C -1.83 0.11 -0.90
SMILES: Nc1ccc(C2=C[C@@H]2c2ccc(N)cc2)cc1

39
C16H15N7O
C 1.70 -2.86 1.20
N -0.31 -0.69 -1.47
H -4.16 3.25 -0.77
C 1.12 -3.82 2.02
C -1.09 -1.52 -0.73
H 0.06 2.03 1.81
C -0.99 -3.29 1.03
C -0.98 3.40 -0.13
C -1.37 1.52 -1.57
H -2.06 -3.40 0.92
H 2.76 -2.65 1.23
C -0.48 2.30 -0.83
N 0.12 0.68 -3.30
H 0.67 -0.65 -1.23
C 1.52 1.45 0.31
H 1.27 1.64 -1.67
O -2.31 -1.58 -0.83
H 1.39 0.95 3.63
H 1.73 -4.37 2.71
H -3.43 1.28 -2.09
C 0.99 1.53 1.61
H -1.78 -0.17 -2.78
C -2.71 1.87 -1.55
H -0.30 4.03 0.42
N 2.65 0.81 0.02
C -0.32 -2.36 0.25
N 0.91 2.01 -0.80
C -3.11 2.97 -0.80
N 0.99 -2.14 0.32
N -2.27 3.73 -0.10
C -0.25 -4.04 1.94
H -0.24 1.39 -3.93
C 1.72 0.93 2.60
H 3.55 -0.18 2.98
N 3.36 0.24 1.00
C -0.90 0.30 -2.34
H -0.73 -4.77 2.57
C 2.92 0.30 2.25
H 0.38 -0.12 -3.87
SMILES: N[C@@H](NC(=O)c1ccccn1)c1ccncc1Nc1cccnn1